**Calculated electron affinities of radicals (gas phase, 298.15 K, machine-learned potential, ±0.5 kcal/mol)**

| radical | anion | electron affinity (kcal/mol) |
| --- | --- | --- |
| [O]Cc1nc(Cl)cs1 | [O-]Cc1nc(Cl)cs1 | 63.9 |